Calculated reaction thermochemistry (isolated molecules, 298.15 K, ±0.7 kcal/mol):

| reaction | type | heat of reaction (kcal/mol) | ΔG (kcal/mol) |
| --- | --- | --- | --- |
| CCN=C=S + methane (C) ⇌ ethane (CC) + CN=C=S | exchange of groups with methane | 4.5 | 3.5 |
| CC(C)c1cccnc1O + chlorine (ClCl) ⇌ CC(CCl)c1cccnc1O + hydrogen chloride (Cl) | chlorination of a saturated carbon | -29.5 | -28.8 |
| C[Si](C)(C)C[SiH2]c1ccc(F)cc1 + chlorine (ClCl) ⇌ C[Si](C)(CCl)C[SiH2]c1ccc(F)cc1 + hydrogen chloride (Cl) | chlorination of a saturated carbon | -26.9 | -25.9 |
| CC(=O)C1CC1=O + water (O) ⇌ CC(=O)C1CC1(O)O | hydration of the carbonyl group | -18.0 | -5.9 |
| C#CCNC(=O)C(N)C(=O)OC + methane (C) ⇌ C#CCNC=O + COC(=O)C(C)N | exchange of groups with methane | 8.3 | 5.4 |
| NC(=O)CNCC(=O)O + methanol (CO) ⇌ COC(=O)CNCC(N)=O + water (O) | esterification with methanol | -5.2 | -4.0 |